Calculated enthalpies of isomers (gas phase, 298.15 K)

**C14H18N6O2 (±1.3 kJ/mol)**

isomer: enthalpy above the lowest of these (kJ/mol)
- CN(C)[C@H](c1ccncn1)c1cnc(CCO)nc1/C=N/O: 0
- CN(C)[C@H](c1ccncn1)c1cnc(CCO)nc1/C=N\O: 8

**C13H13NO (±1 kJ/mol)**

- c1ccc(C[N@]2C[C@H]2c2ccco2)cc1: 0
- c1ccc(C[N@]2C[C@@H]2c2ccco2)cc1: 2

**C10H9ClO2 (±1 kJ/mol)**

- O=C(/C=C/CO)c1ccc(Cl)cc1: 0
- O=C(/C=C\CO)c1ccc(Cl)cc1: 1

**C17H21NS (±3 kJ/mol)**

- CSc1cccc(N[C@H](c2ccccc2)C(C)C)c1: 0
- C(#C[C@]12CCCC[C@@H]1CCCSC2)c1cccnc1: 141

**C8H9N5O7 (±1.3 kJ/mol)**

- O=C(C[C@H]1COCO[C@@H]1/C(=N/O)[N+](=O)[O-])c1nnon1: 0
- O=C(C[C@H]1COCO[C@@H]1/C(=N\O)[N+](=O)[O-])c1nnon1: 4
- O=C(C[C@H]1COCO[C@H]1/C(=N\O)[N+](=O)[O-])c1nnon1: 17
- O=C(C[C@H]1COCO[C@H]1/C(=N/O)[N+](=O)[O-])c1nnon1: 3

**C16H14N4O3S (±1.4 kJ/mol)**

- O=C(O)c1cc(CCO)c(S)c(/N=C\c2cccc3n[nH]nc23)c1: 0
- O=C(O)c1cc(CCO)c(S)c(/N=C/c2cccc3n[nH]nc23)c1: 4

**C14H20BrN (±1.1 kJ/mol)**

- CNc1cccc(CC(C)(C)C)c1/C=C/Br: 3
- CNc1cccc(CC(C)(C)C)c1/C=C\Br: 0

**C14H18N2O2 (±1.2 kJ/mol)**

- CN(C)[C@H]1CCC=C[C@H]1c1ccc([N+](=O)[O-])cc1: 7
- CN(C)[C@H]1CCC=C[C@@H]1c1ccc([N+](=O)[O-])cc1: 0